**Calculated isomers (isolated molecules, 298.15 K)**

C13H13NO4 (±0.3 kcal/mol):

isomer: enthalpy above the lowest of these (kcal/mol)
- CC(=O)O[C@H]1C(=O)NC(=O)[C@H]1Cc1ccccc1: 2.3
- CC(=O)O[C@H]1C(=O)NC(=O)[C@@H]1Cc1ccccc1: 0.0

C11H19ClO2 (±0.6 kcal/mol):

- CC(C)[C@H]1COOC[C@H]2CCC[C@@]21Cl: 46.4
- Cl[C@H]1CCOC[C@@H]1OCC1CCCC1: 0.0

C5H10FNO2 (±0.4 kcal/mol):

- NCCC(=O)[C@H](O)CF: 26.8
- NC[C@H](O)C(=O)CCF: 25.0
- NCCC(=O)C[C@H](O)F: 16.2
- C[C@H](CF)OC(=O)CN: 15.7
- CCNC(=O)[C@H](O)CF: 11.1
- CC(C)N(CF)C(=O)O: 0.0